Geometry and vibrations of C=C[C@@](C)(N)O, C4H9NO, computed (gas phase, Å, at the energy minimum)

Vibrational wavenumbers, cm⁻¹: 104, 255, 275, 294, 329, 353, 388, 440, 467, 578, 706, 757, 877, 934, 954, 982, 1019, 1038, 1066, 1139, 1218, 1311, 1355, 1364, 1414, 1452, 1494, 1504, 1665, 1695, 3042, 3122, 3139, 3155, 3173, 3248, 3499, 3588, 3817
Zero-point energy: 81.8 kcal/mol
Entropy at 298.15 K (vibrations below 60 cm^-1 counted as 60): 338.6 J/(mol K)
Rotational constants (GHz): 4.886, 2.813, 2.792

15
C=C[C@@](C)(N)O C4H9NO
H 1.550 1.077 -0.971
C 0.663 -1.259 1.623
C -0.272 0.236 -0.174
H 0.478 -0.517 2.386
H -2.032 0.763 -1.002
C 0.557 0.796 -1.321
H 0.066 1.681 -1.726
C 0.347 -1.036 0.350
O -0.391 1.223 0.855
H 0.661 0.056 -2.112
N -1.588 -0.080 -0.660
H 0.517 -1.799 -0.400
H 1.102 -2.198 1.928
H 0.493 1.490 1.120
H -2.152 -0.433 0.103